Bond lengths and angles of CN(C)c1cccc(C(=O)CC(F)(F)F)c1 (computed, gas phase, atoms numbered as in the SMILES, hydrogens last):

bond,length (Å)
C1-N2,1.448
N2-C3,1.449
N2-C4,1.383
C4:C5,1.409
C5:C6,1.386
C6:C7,1.390
C7:C8,1.394
C8-C9,1.492
C9=O10,1.211
C9-C11,1.521
C11-C12,1.506
C12-F13,1.345
C12-F14,1.332
C12-F15,1.332
C8:C16,1.393
C16:C4,1.401

angle,value (degrees)
C1-N2-C3,116.3
C1-N2-C4,118.0
C3-N2-C4,117.8
N2-C4-C5,121.2
N2-C4-C16,121.2
C5-C4-C16,117.5
C4-C5-C6,120.9
C5-C6-C7,121.1
C6-C7-C8,118.6
C7-C8-C9,122.3
C7-C8-C16,120.7
C9-C8-C16,117.0
C8-C9-O10,121.8
C8-C9-C11,116.9